Proton affinities (calculated, gas phase, 298.15 K, ±0.02 eV):

C=CCOC(=O)COC:

ion formed: atom | proton affinity (eV)
C=CCOC(=[OH+])COC: O | 8.942
C=CCOC(=O)C[OH+]C: O | 8.671
C=CC[OH+]C(=O)COC: O | 8.206

C#CC(C=C)OC=N:

C#CC(C=C)OC=[NH2+]: N | 9.607
C#CC(C=C)[OH+]C=N: O | 7.968

C#CCC(C=C)OC=N:

C#CCC(C=C)OC=[NH2+]: N | 9.710
C#CCC(C=C)[OH+]C=N: O | 8.189